Computed electron affinities of radicals (isolated molecules, 298.15 K, from a machine-learned potential, ±1.9 kJ/mol)

radical: anion, electron affinity (kJ/mol)
CC1CCC([O])CC1: CC1CCC([O-])CC1, 188.9